Effects of one substituent, calculated (isolated molecules, 298.15 K, ±0.5 kcal/mol):

Bond dissociation enthalpy:

substituent: molecule, product, bond dissociation enthalpy (kcal/mol)
bromo: CCC(C)CCBr, CCC(C)[CH]CBr + [H], 95.5
mercapto: CCC(C)CCS, CCC(C)[CH]CS + [H], 97.3
methylthio: CCC(C)CCSC, CCC(C)[CH]CSC + [H], 97.6
benzyl: CCC(C)CCCc1ccccc1, CCC(C)[CH]CCc1ccccc1 + [H], 97.8
dimethylamino: CCC(C)CCN(C)C, CCC(C)[CH]CN(C)C + [H], 98.0
hydroxymethyl: CCC(C)CCCO, CCC(C)[CH]CCO + [H], 98.1
H: CCC(C)CC, C[CH]C(C)CC + [H], 98.2
ethyl: CCCCC(C)CC, CCC[CH]C(C)CC + [H], 98.4
methyl: CCCC(C)CC, CC[CH]C(C)CC + [H], 98.4
isopropyl: CCC(C)CCC(C)C, CCC(C)[CH]CC(C)C + [H], 98.4
phenyl: CCC(C)CCc1ccccc1, CCC(C)[CH]Cc1ccccc1 + [H], 98.5
vinyl: C=CCCC(C)CC, C=CC[CH]C(C)CC + [H], 98.7
carboxy: CCC(C)CCC(=O)O, CCC(C)[CH]CC(=O)O + [H], 98.7
fluoro: CCC(C)CCF, CCC(C)[CH]CF + [H], 98.8
acetyl: CCC(C)CCC(C)=O, CCC(C)[CH]CC(C)=O + [H], 98.9
methoxycarbonyl: CCC(C)CCC(=O)OC, CCC(C)[CH]CC(=O)OC + [H], 99.0
cyclopropyl: CCC(C)CCC1CC1, CCC(C)[CH]CC1CC1 + [H], 99.2
amino: CCC(C)CCN, CCC(C)[CH]CN + [H], 99.3
ethynyl: C#CCCC(C)CC, C#CC[CH]C(C)CC + [H], 99.6
cyano: CCC(C)CCC#N, CCC(C)[CH]CC#N + [H], 99.8

dimethylamino: CC(=O)NCC(CC=O)N(C)C, [CH2]NC(C)=O + CN(C)[CH]CC=O, 74.3
cyano: CC(=O)NCC(C#N)CC=O, [CH2]NC(C)=O + N#C[CH]CC=O, 78.3
isopropyl: CC(=O)NCC(CC=O)C(C)C, [CH2]NC(C)=O + CC(C)[CH]CC=O, 82.6
hydroxy: CC(=O)NCC(O)CC=O, [CH2]NC(C)=O + O=CC[CH]O, 82.9
methyl: CC(=O)NCC(C)CC=O, [CH2]NC(C)=O + C[CH]CC=O, 83.6
H: CC(=O)NCCCC=O, [CH2]NC(C)=O + [CH2]CC=O, 84.8

Proton affinity:

substituent: molecule, product, proton affinity (kcal/mol)
nitro: O=[N+]([O-])C1C=COC=C1, O=[N+]([O-])C1C=C[OH+]C=C1, 162.9
cyano: N#CC1C=COC=C1, N#CC1C=C[OH+]C=C1, 165.6
trifluoromethoxy: FC(F)(F)OC1C=COC=C1, FC(F)(F)OC1C=C[OH+]C=C1, 165.8
chloro: ClC1C=COC=C1, ClC1C=C[OH+]C=C1, 168.7
bromo: BrC1C=COC=C1, BrC1C=C[OH+]C=C1, 169.2
trifluoromethyl: FC(F)(F)C1C=COC=C1, FC(F)(F)C1C=C[OH+]C=C1, 169.2
hydroxy: OC1C=COC=C1, OC1C=C[OH+]C=C1, 171.5
acetoxy: CC(=O)OC1C=COC=C1, CC(=O)OC1C=C[OH+]C=C1, 172.7
methoxy: COC1C=COC=C1, COC1C=C[OH+]C=C1, 174.0
amino: NC1C=COC=C1, NC1C=C[OH+]C=C1, 176.4
4-chlorophenyl: Clc1ccc(C2C=COC=C2)cc1, Clc1ccc(C2C=C[OH+]C=C2)cc1, 177.7
vinyl: C=CC1C=COC=C1, C=CC1C=C[OH+]C=C1, 178.7
propynyl: CC#CC1C=COC=C1, CC#CC1C=C[OH+]C=C1, 178.8
H: C1=COC=CC1, C1=C[OH+]C=CC1, 178.9
fluoromethyl: FCC1C=COC=C1, FCC1C=C[OH+]C=C1, 180.1
phenyl: C1=CC(c2ccccc2)C=CO1, C1=CC(c2ccccc2)C=C[OH+]1, 180.1
cyanomethyl: N#CCC1C=COC=C1, N#CCC1C=C[OH+]C=C1, 181.7
4-aminophenyl: Nc1ccc(C2C=COC=C2)cc1, Nc1ccc(C2C=C[OH+]C=C2)cc1, 183.2
2-furyl: C1=CC(c2ccco2)C=CO1, C1=CC(c2ccco2)C=C[OH+]1, 184.3
hydroxymethyl: OCC1C=COC=C1, OCC1C=C[OH+]C=C1, 190.5